**Heats of reaction (calculated, gas phase, 298.15 K, ±3 kJ/mol)**

reaction: type | ΔH (kJ/mol)
- C#CCC=CC(OC=C)Oc1ccccc1 + hydrogen chloride, Cl = C#CCC(Cl)CC(OC=C)Oc1ccccc1: addition of hydrogen chloride to the C=C bond | -71
- C#CCC=CC(OC=C)Oc1ccccc1 + hydrogen, [H][H] = C=CCC=CC(OC=C)Oc1ccccc1: hydrogenation of the C#C bond to C=C | -168
- C#CCC=CC(OC=C)c1ccc(N)cc1 + chlorine, ClCl = C#CCC=CC(Cl)(OC=C)c1ccc(N)cc1 + hydrogen chloride, Cl: chlorination of a saturated carbon | -130
- C#CCC=CC(OC=C)c1ccc(N)cc1 + nitric acid, O[N+](=O)[O-] = C#CCC=CC(OC=C)c1ccc(N)c([N+](=O)[O-])c1 + water, O: nitration of the aromatic ring with nitric acid | -133
- C=CC=CC(C=O)OC=C + hydrogen bromide, Br = C=COC(C=O)C=CC(C)Br: addition of hydrogen bromide to the C=C bond | -68
- C=CC=CC(C=O)OC=C + ethylene, C=C = C=COC(C=O)C1C=CCCC1: Diels-Alder reaction with ethylene | -173
- C=CC=CC(OC=C)S(C)=O + hydrogen bromide, Br = C=CC=CC(OC(C)Br)S(C)=O: addition of hydrogen bromide to the C=C bond | -86
- C=CC=CC(OC=C)S(C)=O + ethylene, C=C = C=COC(C1C=CCCC1)S(C)=O: Diels-Alder reaction with ethylene | -161